# Acidities, computed (isolated molecules, 298.15 K, from a machine-learned potential, ±0.4 kcal/mol)

## Nc1cc(CO)on1

{"ion_formed": "[NH-]c1cc(CO)on1", "atom": "N", "deprotonation_enthalpy_kcal_per_mol": 359.6}
{"ion_formed": "Nc1cc(C[O-])on1", "atom": "O", "deprotonation_enthalpy_kcal_per_mol": 363.9}

## Nc1cc(Cl)no1

{"ion_formed": "[NH-]c1cc(Cl)no1", "atom": "N", "deprotonation_enthalpy_kcal_per_mol": 344.8}

## Nc1cc(F)on1

{"ion_formed": "[NH-]c1cc(F)on1", "atom": "N", "deprotonation_enthalpy_kcal_per_mol": 356.9}

## Nc1cc(O)on1

{"ion_formed": "Nc1cc([O-])on1", "atom": "O", "deprotonation_enthalpy_kcal_per_mol": 331.4}
{"ion_formed": "[NH-]c1cc(O)on1", "atom": "N", "deprotonation_enthalpy_kcal_per_mol": 362.1}

## Nc1cc(S)on1

{"ion_formed": "Nc1cc([S-])on1", "atom": "S", "deprotonation_enthalpy_kcal_per_mol": 328.1}
{"ion_formed": "[NH-]c1cc(S)on1", "atom": "N", "deprotonation_enthalpy_kcal_per_mol": 358.9}

## Nc1ccno1

{"ion_formed": "[NH-]c1ccno1", "atom": "N", "deprotonation_enthalpy_kcal_per_mol": 353.1}

## Nc1ccon1

{"ion_formed": "[NH-]c1ccon1", "atom": "N", "deprotonation_enthalpy_kcal_per_mol": 363.5}

## O=C(O)Cc1ccno1

{"ion_formed": "O=C([O-])Cc1ccno1", "atom": "O", "deprotonation_enthalpy_kcal_per_mol": 332.9}
{"ion_formed": "O=C(O)[CH-]c1ccno1", "atom": "C", "deprotonation_enthalpy_kcal_per_mol": 339.1}

## O=C(O)c1cc(O)on1

{"ion_formed": "O=C(O)c1cc([O-])on1", "atom": "O", "deprotonation_enthalpy_kcal_per_mol": 314.9}
{"ion_formed": "O=C([O-])c1cc(O)on1", "atom": "O", "deprotonation_enthalpy_kcal_per_mol": 335.2}

## O=C(O)c1cc(S)no1

{"ion_formed": "O=C(O)c1cc([S-])no1", "atom": "S", "deprotonation_enthalpy_kcal_per_mol": 324.7}
{"ion_formed": "O=C([O-])c1cc(S)no1", "atom": "O", "deprotonation_enthalpy_kcal_per_mol": 328.3}

## O=C(O)c1ccno1

{"ion_formed": "O=C([O-])c1ccno1", "atom": "O", "deprotonation_enthalpy_kcal_per_mol": 330.9}